# Reaction thermochemistry, computed (isolated molecules, 298.15 K, ±0.05 eV)

reaction: type; ΔH (eV)
- O=C(Oc1nnsc1OC(=O)n1ncnn1)C1COC(S)C1 + O[N+](=O)[O-] → O=C(Oc1nnsc1OC(=O)n1nnc([N+](=O)[O-])n1)C1COC(S)C1 + O: nitration of the aromatic ring with nitric acid; -0.636
- O=C(Oc1ocnc1C(F)F)c1cccc2c1CCCCCC2 + ClCl → O=C(Oc1ocnc1C(F)F)c1ccc(Cl)c2c1CCCCCC2 + Cl: chlorination of the aromatic ring; -1.274